Deprotonation enthalpies, calculated (isolated molecules, 298.15 K, from a machine-learned potential, ±0.5 kcal/mol)

**C=Cc1c[nH]c([N+](=O)[O-])n1**

ion formed	atom	deprotonation enthalpy (kcal/mol)
C=Cc1c[n-]c([N+](=O)[O-])n1	N	326.0

**CC(=O)CC(O)C(C)O**

ion formed	atom	deprotonation enthalpy (kcal/mol)
CC(=O)[CH-]C(O)C(C)O	C	350.4
[CH2-]C(=O)CC(O)C(C)O	C	351.3
CC(=O)CC([O-])C(C)O	O	354.2
CC(=O)CC(O)C(C)[O-]	O	356.8

**COC(=O)CC(C)OP(=O)(O)O**

ion formed	atom	deprotonation enthalpy (kcal/mol)
COC(=O)CC(C)OP(=O)([O-])O	O	331.1
COC(=O)[CH-]C(C)OP(=O)(O)O	C	344.3